Calculated reaction enthalpies from bond strengths (isolated molecules, 298.15 K, bond dissociation enthalpies in kJ/mol, ±2 kJ/mol):

NCC=CC1CC1 + O → OCC=CC1CC1 + N
Broken: C-N in NCC=CC1CC1 287.6, O-H in O 496.4
Formed: C-O in OCC=CC1CC1 323.4, N-H in N 448.6
ΔH = 784.0 - 772.0 = 12.0 kJ/mol

O=[N+]([O-])CC=CCF + C → CF + CC=CC[N+](=O)[O-]
Broken: F-C in O=[N+]([O-])CC=CCF 404.6, C-H in C 438.0
Formed: F-C in CF 461.5, C-H in CC=CC[N+](=O)[O-] 367.4
ΔH = 842.6 - 828.9 = 13.7 kJ/mol

CS(=O)(=O)CCCBr + N → CS(=O)(=O)CCN + CBr
Broken: C-C in CS(=O)(=O)CCCBr 372.8, N-H in N 448.6
Formed: C-N in CS(=O)(=O)CCN 357.5, C-H in CBr 420.9
ΔH = 821.4 - 778.4 = 43.0 kJ/mol